Distorted molecules: calculated positions (bohr) and forces (hartree/bohr, ±0.00018); atoms in the order of the SMILES, hydrogens last

# NC(=O)[C@@H](Cl)CCC=O

Energy above the relaxed shape: 0.0259 hartree

17
positions, forces
N -2.071 -0.346 -4.693 0.0420 0.2405 0.0365
C -1.809 0.733 -2.262 -0.0056 -0.0333 -0.0180
O -1.664 2.968 -1.723 -0.0013 -0.0113 -0.0171
C -1.550 -1.201 -0.153 0.0008 0.0013 0.0033
Cl -2.821 -4.231 -0.986 0.0002 0.0001 0.0011
C 1.211 -1.550 0.624 -0.0001 -0.0003 0.0009
C 2.460 0.859 1.577 -0.0008 0.0002 -0.0002
C 1.356 1.834 4.005 0.0000 -0.0007 -0.0001
O -0.244 0.745 5.215 0.0000 0.0002 0.0000
H -2.279 1.161 -6.019 0.0023 -0.0439 0.0204
H -2.451 -1.944 -4.983 -0.0386 -0.1530 -0.0274
H -2.659 -0.532 1.436 0.0001 -0.0004 0.0008
H 2.261 -2.295 -0.984 0.0000 -0.0001 -0.0002
H 1.247 -2.973 2.112 0.0001 0.0002 -0.0003
H 2.366 2.385 0.193 0.0004 -0.0001 0.0002
H 4.467 0.516 1.929 0.0004 0.0000 0.0000
H 2.125 3.653 4.669 0.0001 0.0004 0.0002

# CC(=O)CCC(=O)C(N)=O

Energy above the relaxed shape: 0.0081 hartree

19
positions, forces
C -1.405 -2.579 5.050 0.0277 -0.0246 0.0068
C 0.114 -2.148 2.612 -0.0097 0.0378 0.0438
O 0.371 -3.724 1.055 0.0056 -0.0314 -0.0320
C 1.289 0.492 2.347 0.0088 -0.0119 0.0219
C 2.057 1.059 -0.291 -0.0195 0.0116 -0.0008
C -0.228 1.225 -1.962 -0.0246 -0.0012 -0.0133
O -2.457 1.130 -1.319 0.0279 0.0008 0.0048
C 0.338 1.508 -4.815 0.0064 -0.0034 0.0194
N -1.768 1.586 -6.196 -0.0112 0.0023 -0.0321
O 2.518 1.612 -5.524 -0.0004 0.0024 -0.0079
H -0.343 -1.841 6.709 -0.0064 -0.0032 -0.0114
H -1.688 -4.670 5.334 -0.0008 0.0240 -0.0047
H -3.156 -1.577 4.951 -0.0127 0.0045 -0.0017
H 0.000 1.866 3.103 -0.0101 0.0069 0.0011
H 2.926 0.592 3.644 -0.0047 -0.0043 -0.0058
H 3.251 -0.369 -1.031 0.0123 -0.0138 -0.0093
H 3.075 2.827 -0.463 0.0027 0.0041 -0.0005
H -3.468 1.344 -5.338 0.0101 0.0022 -0.0031
H -1.646 1.746 -8.138 -0.0014 -0.0027 0.0249

# O=C(O)/C(=C/c1ccncc1)C1CC1

Energy above the relaxed shape: 0.3093 hartree

25
positions, forces
O -1.318 0.661 6.564 -0.0509 -0.0511 0.0761
C -0.098 1.685 5.070 0.0163 0.0482 -0.0067
O 1.042 3.898 5.678 0.0338 -0.0270 -0.1477
C -0.043 0.611 2.569 0.0170 -0.0038 -0.1261
C 1.540 1.488 0.426 -0.0426 0.0141 0.2525
C 2.134 0.217 -1.734 0.0134 0.0549 -0.0115
C 2.309 -2.213 -2.352 -0.0392 -0.0365 0.0024
C 2.638 -2.897 -4.965 0.0145 0.0131 -0.0267
N 3.122 -1.198 -6.893 -0.0017 0.0225 0.1129
C 3.269 1.492 -5.584 0.0194 -0.0662 -0.2605
C 2.597 2.171 -3.393 0.0135 -0.0270 -0.0065
C -1.984 -1.392 1.936 0.0668 -0.0361 0.1786
C -5.051 -1.081 2.341 0.1541 0.0634 -0.1458
C -3.456 -1.641 -0.017 -0.0985 -0.0592 -0.1173
H 0.962 4.515 7.217 -0.0174 0.0215 0.1057
H 2.593 3.021 1.889 -0.0032 -0.0245 -0.0743
H 1.312 -3.295 -0.822 0.0254 -0.0125 -0.0229
H 2.600 -4.927 -5.463 -0.0031 0.0151 0.0000
H 3.503 2.689 -7.691 -0.0020 -0.0185 0.0788
H 2.566 4.064 -3.356 -0.0080 0.0676 0.0347
H -1.704 -3.338 2.798 0.0124 0.0281 0.0007
H -5.249 0.754 2.164 -0.0329 0.0872 0.0133
H -5.785 -2.176 3.458 -0.0803 -0.1175 0.1102
H -3.700 -3.364 -1.124 0.0040 -0.0089 0.0137
H -3.250 -0.356 -1.432 -0.0107 0.0529 -0.0335

# Cc1ccc(N(F)C(=O)O)cc1

Energy above the relaxed shape: 0.0354 hartree

20
positions, forces
C -1.397 -5.926 -0.362 -0.1349 -0.0135 -0.0504
C -1.178 -3.235 -0.041 0.0334 0.0268 0.0155
C -2.822 -1.331 -0.809 -0.0036 -0.0076 -0.0024
C -2.257 1.201 -0.383 0.0006 -0.0004 0.0007
C -0.001 1.828 0.780 0.0004 0.0005 0.0000
N 0.554 4.450 1.167 0.0001 0.0000 -0.0001
F 1.215 4.826 3.700 -0.0001 -0.0001 -0.0003
C 2.401 5.616 -0.331 -0.0005 -0.0003 -0.0003
O 3.946 7.098 0.390 0.0003 0.0003 0.0002
O 2.040 4.919 -2.749 0.0001 0.0002 0.0003
C 1.680 -0.034 1.564 0.0021 -0.0005 0.0018
C 1.073 -2.550 1.165 0.0026 0.0164 0.0029
H -1.564 -7.071 1.229 0.0127 -0.0152 0.0309
H -0.515 -6.772 -1.909 0.0282 -0.0105 -0.0184
H -3.711 -6.202 -1.168 0.0587 0.0042 0.0200
H -4.579 -1.830 -1.730 0.0002 -0.0004 0.0000
H -3.537 2.686 -0.950 0.0000 -0.0005 0.0000
H 3.245 5.883 -3.716 -0.0001 -0.0002 -0.0001
H 3.418 0.492 2.499 0.0002 0.0006 0.0000
H 2.364 -4.008 1.788 -0.0004 0.0003 -0.0006